Tautomeric equilibria (computed, isolated molecules, 298.15 K, ±0.02 eV):

tautomer A: tautomer B; ΔH (A to B) (eV); ΔG (A to B) (eV); B at equilibrium (%)
NCc1ccc2[nH]c(Br)nc2c1: NCc1ccc2nc(Br)[nH]c2c1; -0.012; -0.016; 65